**Conformers, calculated (gas phase, atoms numbered as in the SMILES, hydrogens last, ±0.004 eV)**

N[C@H]1C[C@H]2C[C@H]2[C@@H](OC(F)(F)F)C1:

conformer	shape	energy above the lowest (eV)
1	H14-N1-C2-C3 176°; C6-C7-O8-C9 -96°; C7-O8-C9-F10 55°	0.000
2	H14-N1-C2-C3 -64°; C6-C7-O8-C9 -96°; C7-O8-C9-F10 176°	0.009
3	H14-N1-C2-C3 177°; C6-C7-O8-C9 -131°; C7-O8-C9-F10 -178°	0.014
4	H14-N1-C2-C3 176°; C6-C7-O8-C9 -163°; C7-O8-C9-F10 167°	0.040
5	H14-N1-C2-C3 176°; C6-C7-O8-C9 48°; C7-O8-C9-F10 50°	0.123

N[C@H]1C[C@H]2C[C@@H]2[C@H](OC(F)(F)F)C1:

conformer	shape	energy above the lowest (eV)
1	H14-N1-C2-C3 58°; C6-C7-O8-C9 94°; C7-O8-C9-F10 -177°	0.000
2	H14-N1-C2-C3 57°; C6-C7-O8-C9 153°; C7-O8-C9-F10 -64°	0.020
3	H14-N1-C2-C3 178°; C6-C7-O8-C9 94°; C7-O8-C9-F10 -56°	0.093
4	H14-N1-C2-C3 -55°; C6-C7-O8-C9 93°; C7-O8-C9-F10 -175°	0.099

N[C@H]1C[C@@H]2C[C@H]2[C@H](OC(F)(F)F)C1:

conformer	shape	energy above the lowest (eV)
1	H14-N1-C2-C3 175°; C6-C7-O8-C9 70°; C7-O8-C9-F10 -69°	0.000
2	H14-N1-C2-C3 172°; C6-C7-O8-C9 71°; C7-O8-C9-F10 -68°	0.001
3	H14-N1-C2-C3 -67°; C6-C7-O8-C9 148°; C7-O8-C9-F10 55°	0.017
4	H14-N1-C2-C3 59°; C6-C7-O8-C9 70°; C7-O8-C9-F10 -69°	0.024
5	H14-N1-C2-C3 60°; C6-C7-O8-C9 147°; C7-O8-C9-F10 -65°	0.043